Deprotonation enthalpies (computed, isolated molecules, 298.15 K, ±0.7 kcal/mol):

CC(C)(C)c1nc(NO)n(C(N)=O)n1

{"ion_formed": "CC(C)(C)c1nc([N-]O)n(C(N)=O)n1", "atom": "N", "deprotonation_enthalpy_kcal_per_mol": 341.0}
{"ion_formed": "CC(C)(C)c1nc(NO)n(C([NH-])=O)n1", "atom": "N", "deprotonation_enthalpy_kcal_per_mol": 341.1}
{"ion_formed": "CC(C)(C)c1nc(N[O-])n(C(N)=O)n1", "atom": "O", "deprotonation_enthalpy_kcal_per_mol": 349.9}

CC(C)(C)c1nc(OC(F)(F)F)n(C(C)(C)CB(O)O)n1

{"ion_formed": "CC(C)(C)c1nc(OC(F)(F)F)n(C(C)(C)CB([O-])O)n1", "atom": "O", "deprotonation_enthalpy_kcal_per_mol": 348.2}

CC(C)(C)c1ncc(C=NO)c2cc(O)ccc12

{"ion_formed": "CC(C)(C)c1ncc(C=NO)c2cc([O-])ccc12", "atom": "O", "deprotonation_enthalpy_kcal_per_mol": 334.4}
{"ion_formed": "CC(C)(C)c1ncc(C=N[O-])c2cc(O)ccc12", "atom": "O", "deprotonation_enthalpy_kcal_per_mol": 346.8}